Vibrations (computed, gas phase, harmonic)

**C=CN(C[C@]12CCCCC[C@@H]1C[C@@H]([N+](=O)[O-])S2)c1ccccc1, C18H24N2O2S**

Harmonic vibrations (cm^-1): 14, 37, 39, 44, 72, 94, 102, 118, 132, 154, 163, 183, 211, 223, 250, 268, 296, 323, 328, 360, 373, 378, 398, 419, 426, 447, 453, 491, 519, 534, 550, 580, 621, 628, 652, 668, 694, 708, 712, 754, 768, 788, 789, 798, 816, 836, 848, 874, 885, 913, 918, 920, 948, 966, 978, 984, 997, 1001, 1011, 1016, 1032, 1050, 1054, 1062, 1075, 1100, 1103, 1110, 1114, 1153, 1172, 1189, 1196, 1201, 1216, 1240, 1252, 1259, 1273, 1293, 1298, 1316, 1325, 1328, 1332, 1352, 1361, 1368, 1377, 1381, 1383, 1391, 1393, 1395, 1396, 1402, 1410, 1460, 1472, 1487, 1491, 1491, 1496, 1500, 1510, 1516, 1536, 1611, 1630, 1647, 1680, 3022, 3025, 3031, 3032, 3033, 3045, 3056, 3064, 3069, 3072, 3075, 3079, 3084, 3110, 3117, 3132, 3174, 3181, 3184, 3187, 3196, 3201, 3211, 3265
Zero-point energy: 10.848 eV
Entropy at 298.15 K (vibrations below 60 cm^-1 counted as 60): 624.6 J/(mol K)
Rotational constants (GHz): 0.360, 0.188, 0.158

**CCC[C@H](CCl)[C@H]1C[C@H]2CC[C@@H]2C[C@@H]1C(C)(C)C, C17H31Cl**

Harmonic vibrations (cm^-1): 35, 60, 72, 83, 97, 105, 115, 165, 186, 200, 220, 224, 235, 251, 258, 271, 279, 294, 326, 337, 357, 369, 386, 402, 410, 431, 470, 491, 509, 525, 543, 589, 663, 738, 761, 777, 793, 815, 831, 838, 876, 913, 922, 924, 930, 936, 942, 950, 958, 967, 977, 1010, 1022, 1037, 1039, 1055, 1059, 1085, 1100, 1106, 1117, 1132, 1142, 1171, 1176, 1179, 1212, 1217, 1219, 1233, 1244, 1256, 1259, 1265, 1276, 1281, 1290, 1299, 1305, 1309, 1330, 1336, 1346, 1357, 1362, 1373, 1378, 1387, 1400, 1401, 1411, 1417, 1419, 1433, 1435, 1486, 1487, 1488, 1491, 1494, 1498, 1501, 1503, 1507, 1510, 1512, 1514, 1515, 1522, 1535, 2983, 2987, 2996, 3010, 3019, 3024, 3027, 3030, 3032, 3035, 3035, 3041, 3058, 3059, 3065, 3074, 3089, 3090, 3096, 3096, 3101, 3102, 3109, 3112, 3118, 3121, 3122, 3128, 3139, 3164, 3168
Zero-point energy: 12.304 eV
Entropy at 298.15 K (vibrations below 60 cm^-1 counted as 60): 590.8 J/(mol K)
Rotational constants (GHz): 0.420, 0.270, 0.228

**FC(F)(F)/C=C/CC1CC1, C7H9F3**

Harmonic vibrations (cm^-1): 38, 65, 102, 123, 195, 224, 292, 356, 404, 412, 539, 564, 571, 707, 776, 782, 823, 841, 890, 914, 954, 978, 1004, 1047, 1058, 1079, 1141, 1151, 1171, 1178, 1204, 1227, 1276, 1304, 1327, 1337, 1371, 1438, 1471, 1478, 1521, 1737, 3017, 3051, 3142, 3148, 3159, 3174, 3207, 3229, 3242
Zero-point energy: 4.057 eV
Entropy at 298.15 K (vibrations below 60 cm^-1 counted as 60): 413.9 J/(mol K)
Rotational constants (GHz): 3.023, 0.571, 0.539

**C(=C/c1cccc(C2CC2)c1)/Oc1ccccc1, C17H16O**

Harmonic vibrations (cm^-1): 16, 26, 36, 63, 86, 117, 149, 167, 211, 266, 282, 347, 386, 402, 420, 435, 492, 501, 508, 543, 573, 621, 641, 703, 709, 710, 734, 768, 773, 794, 810, 832, 840, 860, 899, 906, 912, 924, 938, 947, 961, 982, 988, 1000, 1014, 1017, 1043, 1052, 1076, 1078, 1092, 1100, 1113, 1133, 1171, 1176, 1188, 1189, 1207, 1224, 1256, 1264, 1286, 1322, 1324, 1353, 1354, 1416, 1442, 1475, 1476, 1491, 1508, 1530, 1531, 1628, 1640, 1647, 1653, 1708, 3142, 3145, 3167, 3169, 3173, 3179, 3186, 3188, 3193, 3199, 3204, 3208, 3214, 3224, 3228, 3242
Zero-point energy: 7.657 eV
Entropy at 298.15 K (vibrations below 60 cm^-1 counted as 60): 521.5 J/(mol K)
Rotational constants (GHz): 0.727, 0.229, 0.184